Calculated effects of one substituent (isolated molecules, 298.15 K, ±2 kJ/mol):

**Bond dissociation enthalpy**

| substituent | molecule | product | bond dissociation enthalpy (kJ/mol) |
| --- | --- | --- | --- |
| cyclopropyl | NC(CF)CC1CC1 | [NH2] + FC[CH]CC1CC1 | 365.7 |
| hydroxymethyl | NC(CF)CCO | [NH2] + OCC[CH]CF | 368.0 |
| carboxy | NC(CF)CC(=O)O | [NH2] + O=C(O)C[CH]CF | 369.9 |
| cyano | N#CCC(N)CF | N#CC[CH]CF + [NH2] | 371.8 |
| acetamido | CC(=O)NCC(N)CF | CC(=O)NC[CH]CF + [NH2] | 373.0 |

| substituent | molecule | product | bond dissociation enthalpy (kJ/mol) |
| --- | --- | --- | --- |
| 4-pyridyl | O=CCC(N=O)c1ccncc1 | [CH2]C=O + O=N[CH]c1ccncc1 | 207.5 |
| 2-thienyl | O=CCC(N=O)c1cccs1 | [CH2]C=O + O=N[CH]c1cccs1 | 210.1 |
| cyano | N#CC(CC=O)N=O | N#C[CH]N=O + [CH2]C=O | 220.3 |
| H | O=CCCN=O | [CH2]C=O + [CH2]N=O | 225.6 |
| 2-hydroxyethyl | O=CCC(CCO)N=O | [CH2]C=O + O=N[CH]CCO | 225.8 |

**Deprotonation enthalpy**

| substituent | molecule | product | deprotonation enthalpy (kJ/mol) |
| --- | --- | --- | --- |
| hydroxymethyl | O=C(O)CCCCCCO | O=C(O)[CH-]CCCCCO | 1489.4 |
| bromo | O=C(O)CCCCCBr | O=C(O)[CH-]CCCCBr | 1520.9 |
| benzyl | O=C(O)CCCCCCc1ccccc1 | O=C(O)[CH-]CCCCCc1ccccc1 | 1522.5 |
| fluoro | O=C(O)CCCCCF | O=C(O)[CH-]CCCCF | 1523.4 |
| ethyl | CCCCCCCC(=O)O | CCCCCC[CH-]C(=O)O | 1540.7 |